# Electron affinities of radicals (calculated, gas phase, 298.15 K, ±0.5 kcal/mol)

radical: anion, electron affinity (kcal/mol)
COC(=O)[CH]C(=O)CNC(C)=O: COC(=O)[CH-]C(=O)CNC(C)=O, 74.7
COC(=O)CC(=O)[CH]NC(C)=O: COC(=O)CC(=O)[CH-]NC(C)=O, 48.1
COC(=O)CC(=O)C[N]C(C)=O: COC(=O)CC(=O)C[N-]C(C)=O, 75.5
[CH2]C(=O)NCC(=O)CC(=O)OC: [CH2-]C(=O)NCC(=O)CC(=O)OC, 47.1
CSCOC(=O)[CH]NC(C)=O: CSCOC(=O)[CH-]NC(C)=O, 45.1
CSCOC(=O)C[N]C(C)=O: CSCOC(=O)C[N-]C(C)=O, 72.3
[CH2]C(=O)NCC(=O)OCSC: [CH2-]C(=O)NCC(=O)OCSC, 46.1
CP(C)COC(=O)[CH]F: CP(C)COC(=O)[CH-]F, 43.2
[NH]C(=O)C=Cc1cccc(-c2cccs2)c1: [NH-]C(=O)C=Cc1cccc(-c2cccs2)c1, 71.5